Conformers (computed, isolated molecules, atoms numbered as in the SMILES, hydrogens last, machine-learned potential, ±0.4 kJ/mol)

Cc1nc(P(C)C)cc(F)c1F:

| conformer | shape | relative energy (kJ/mol) |
| --- | --- | --- |
| 1 | N3-C4-P5-C6 -50° | 0.00 |
| 2 | N3-C4-P5-C6 -130° | 11.90 |

Cc1nc(P(C)C)nc(C(F)F)c1C#C[C@H](C)[Si](C)(C)C:

| conformer | shape | relative energy (kJ/mol) |
| --- | --- | --- |
| 1 | N3-C4-P5-C6 148°; N8-C9-C10-F11 121°; C15-C16-Si18-C19 -179° | 0.00 |
| 2 | N3-C4-P5-C6 -38°; N8-C9-C10-F11 123°; C15-C16-Si18-C19 -57° | 0.58 |
| 3 | N3-C4-P5-C6 -36°; N8-C9-C10-F11 125°; C15-C16-Si18-C19 65° | 0.65 |
| 4 | N3-C4-P5-C6 -47°; N8-C9-C10-F11 -32°; C15-C16-Si18-C19 -177° | 6.54 |
| 5 | N3-C4-P5-C6 -150°; N8-C9-C10-F11 58°; C15-C16-Si18-C19 64° | 6.58 |

Cc1nc(S(=O)(=O)CCN)no1:

| conformer | shape | relative energy (kJ/mol) |
| --- | --- | --- |
| 1 | N3-C4-S5-O6 -75°; C4-S5-C8-C9 -77°; S5-C8-C9-N10 -78°; C8-C9-N10-H20 -174°; hydrogen bond N10-H···O7 2.26 Å | 0.00 |
| 2 | N3-C4-S5-O6 62°; C4-S5-C8-C9 -68°; S5-C8-C9-N10 -72°; C8-C9-N10-H20 56°; hydrogen bond N10-H···O7 2.29 Å | 2.28 |
| 3 | N3-C4-S5-O6 -63°; C4-S5-C8-C9 175°; S5-C8-C9-N10 -80°; C8-C9-N10-H20 -175° | 2.64 |
| 4 | N3-C4-S5-O6 -65°; C4-S5-C8-C9 176°; S5-C8-C9-N10 -76°; C8-C9-N10-H20 57° | 4.21 |
| 5 | N3-C4-S5-O6 -72°; C4-S5-C8-C9 -75°; S5-C8-C9-N10 -180°; C8-C9-N10-H20 -74° | 4.72 |

Cc1nc(S(=O)(=O)c2ncc([N+](=O)[O-])nn2)cn1C(F)(F)F:

| conformer | shape | relative energy (kJ/mol) |
| --- | --- | --- |
| 1 | N3-C4-S5-O6 -45°; C4-S5-C8-N9 -157°; C10-C11-N12-O13 -4°; C17-N18-C19-F20 127° | 0.00 |
| 2 | N3-C4-S5-O6 -177°; C4-S5-C8-N9 -164°; C10-C11-N12-O13 -7°; C17-N18-C19-F20 5° | 0.00 |
| 3 | N3-C4-S5-O6 -43°; C4-S5-C8-N9 -161°; C10-C11-N12-O13 -175°; C17-N18-C19-F20 -120° | 0.00 |
| 4 | N3-C4-S5-O6 -47°; C4-S5-C8-N9 37°; C10-C11-N12-O13 170°; C17-N18-C19-F20 -119° | 4.20 |

Cc1nc(S(N)(=O)=O)[nH]c1F:

| conformer | shape | relative energy (kJ/mol) |
| --- | --- | --- |
| 1 | N3-C4-S5-N6 -49°; C4-S5-N6-H15 -63° | 0.00 |
| 2 | N3-C4-S5-N6 71°; C4-S5-N6-H15 120° | 5.38 |
| 3 | N3-C4-S5-N6 -180°; C4-S5-N6-H15 118° | 16.90 |

Cc1nc(S)c(S(C)(=O)=O)o1:

| conformer | shape | relative energy (kJ/mol) |
| --- | --- | --- |
| 1 | N3-C4-S5-H15 176°; C4-C6-S7-C8 -109° | 0.00 |
| 2 | N3-C4-S5-H15 -6°; C4-C6-S7-C8 -107° | 5.44 |
| 3 | N3-C4-S5-H15 0°; C4-C6-S7-C8 180° | 25.95 |